Conformers, calculated (gas phase, atoms numbered as in the SMILES, hydrogens last, ±0.4 kJ/mol):

C#CCCC(OC(C)=O)OC(C)=O

conformer: shape | energy above the lowest (kJ/mol)
1: C2-C3-C4-C5 -58°; C3-C4-C5-O6 -61°; C4-C5-O6-C7 166°; C5-O6-C7-C8 180°; C4-C5-O10-C11 -97° | 0.00
2: C2-C3-C4-C5 -179°; C3-C4-C5-O6 179°; C4-C5-O6-C7 -95°; C5-O6-C7-C8 -171°; C4-C5-O10-C11 166° | 0.78
3: C2-C3-C4-C5 179°; C3-C4-C5-O6 -58°; C4-C5-O6-C7 -96°; C5-O6-C7-C8 -172°; C4-C5-O10-C11 166° | 0.92
4: C2-C3-C4-C5 -82°; C3-C4-C5-O6 -65°; C4-C5-O6-C7 -163°; C5-O6-C7-C8 -177°; C4-C5-O10-C11 83° | 3.36
5: C2-C3-C4-C5 79°; C3-C4-C5-O6 -60°; C4-C5-O6-C7 -167°; C5-O6-C7-C8 -179°; C4-C5-O10-C11 97° | 7.41

COC(=O)/C=C/C=C\c1ccc(Cl)cc1

1: C1-O2-C3-O4 0°; O2-C3-C5-C6 178°; C5-C6-C7-C8 -175°; C7-C8-C9-C10 -143° | 0.00
2: C1-O2-C3-O4 0°; O2-C3-C5-C6 1°; C5-C6-C7-C8 175°; C7-C8-C9-C10 -40° | 2.37
3: C1-O2-C3-O4 0°; O2-C3-C5-C6 179°; C5-C6-C7-C8 -39°; C7-C8-C9-C10 -44° | 16.77

COC(=O)/C=C\C=C/c1ccc(Cl)cc1

1: C1-O2-C3-O4 0°; O2-C3-C5-C6 -176°; C5-C6-C7-C8 -172°; C7-C8-C9-C10 40° | 0.00
2: C1-O2-C3-O4 0°; O2-C3-C5-C6 6°; C5-C6-C7-C8 -171°; C7-C8-C9-C10 -142° | 6.98
3: C1-O2-C3-O4 4°; O2-C3-C5-C6 149°; C5-C6-C7-C8 -46°; C7-C8-C9-C10 -41° | 20.15
4: C1-O2-C3-O4 -5°; O2-C3-C5-C6 -32°; C5-C6-C7-C8 -46°; C7-C8-C9-C10 153° | 22.92

COC(=O)/C=C\C=C\c1ccc(Cl)cc1

1: C1-O2-C3-O4 0°; O2-C3-C5-C6 -178°; C5-C6-C7-C8 179°; C7-C8-C9-C10 180° | 0.00
2: C1-O2-C3-O4 0°; O2-C3-C5-C6 -2°; C5-C6-C7-C8 -180°; C7-C8-C9-C10 -2° | 8.15
3: C1-O2-C3-O4 0°; O2-C3-C5-C6 178°; C5-C6-C7-C8 5°; C7-C8-C9-C10 -172° | 25.48
4: C1-O2-C3-O4 0°; O2-C3-C5-C6 -173°; C5-C6-C7-C8 -9°; C7-C8-C9-C10 -9° | 25.51
5: C1-O2-C3-O4 -4°; O2-C3-C5-C6 -53°; C5-C6-C7-C8 -39°; C7-C8-C9-C10 -10° | 31.87

COC(=O)[C@H]1CCC(=O)[C@H](c2ccccc2)C1

1: C1-O2-C3-O4 -1°; O2-C3-C5-C6 54°; C8-C10-C11-C12 -57° | 0.00
2: C1-O2-C3-O4 1°; O2-C3-C5-C6 -175°; C8-C10-C11-C12 -58° | 0.03
3: C1-O2-C3-O4 0°; O2-C3-C5-C6 58°; C8-C10-C11-C12 127° | 0.05

c1nc2c(s1)NCCCC2

conformer: shape; energy above the lowest (kJ/mol)
1: differs in other angles; 0.00
2: differs in other angles; 7.71
3: differs in other angles; 14.97
4: differs in other angles; 19.04